Computed conformers (isolated molecules, atoms numbered as in the SMILES, hydrogens last, machine-learned potential, ±0.1 kcal/mol)

C=CC[C@H](C=C)O/C=C/N:

conformer	shape	energy above the lowest (kcal/mol)
1	C1-C2-C3-C4 121°; C2-C3-C4-C5 -176°; C3-C4-C5-C6 119°; C3-C4-O7-C8 -169°; C4-O7-C8-C9 132°	0.00
2	C1-C2-C3-C4 122°; C2-C3-C4-C5 -171°; C3-C4-C5-C6 -109°; C3-C4-O7-C8 -159°; C4-O7-C8-C9 144°	0.11
3	C1-C2-C3-C4 121°; C2-C3-C4-C5 -177°; C3-C4-C5-C6 105°; C3-C4-O7-C8 -163°; C4-O7-C8-C9 -3°	0.30
4	C1-C2-C3-C4 -120°; C2-C3-C4-C5 61°; C3-C4-C5-C6 105°; C3-C4-O7-C8 -165°; C4-O7-C8-C9 1°	0.32
5	C1-C2-C3-C4 -4°; C2-C3-C4-C5 -168°; C3-C4-C5-C6 -112°; C3-C4-O7-C8 -155°; C4-O7-C8-C9 143°	0.97

O=[N+]([O-])/C=C/C=N/F:

conformer	shape	energy above the lowest (kcal/mol)
1	O1-N2-C4-C5 180°; C4-C5-C6-N7 180°	0.00
2	O1-N2-C4-C5 1°; C4-C5-C6-N7 1°	2.53

O=[N+]([O-])/C=C/C=N\F:

conformer	shape	energy above the lowest (kcal/mol)
1	O1-N2-C4-C5 -179°; C4-C5-C6-N7 180°	0.00
2	O1-N2-C4-C5 -180°; C4-C5-C6-N7 -1°	1.70

N#CCOc1ccccc1:

conformer	shape	energy above the lowest (kcal/mol)
1	C2-C3-O4-C5 -73°; C3-O4-C5-C6 -176°	0.00
2	C2-C3-O4-C5 180°; C3-O4-C5-C6 0°	0.72